Conformers, calculated (gas phase, atoms numbered as in the SMILES, hydrogens last, ±0.1 kcal/mol):

O=S(=O)(Nc1ccc(C(F)(F)F)cn1)c1ccc(C(F)F)cc1

| conformer | shape | energy above the lowest (kcal/mol) |
| --- | --- | --- |
| 1 | O1-S2-N4-C5 -174°; S2-N4-C5-C6 -46°; C7-C8-C9-F10 53°; O1-S2-C15-C16 23°; C17-C18-C19-F20 146° | 0.00 |
| 2 | O1-S2-N4-C5 -173°; S2-N4-C5-C6 -39°; C7-C8-C9-F10 -67°; O1-S2-C15-C16 -154°; C17-C18-C19-F20 -21° | 0.01 |
| 3 | O1-S2-N4-C5 174°; S2-N4-C5-C6 39°; C7-C8-C9-F10 -173°; O1-S2-C15-C16 154°; C17-C18-C19-F20 140° | 0.02 |
| 4 | O1-S2-N4-C5 -172°; S2-N4-C5-C6 -45°; C7-C8-C9-F10 -78°; O1-S2-C15-C16 -153°; C17-C18-C19-F20 30° | 0.09 |

CC(=O)c1cccc(C(=O)OC[N+](=O)[O-])c1

| conformer | shape | energy above the lowest (kcal/mol) |
| --- | --- | --- |
| 1 | C1-C2-C4-C5 179°; C7-C8-C9-O10 -179°; C8-C9-O11-C12 -176°; C9-O11-C12-N13 79°; O11-C12-N13-O14 -3° | 0.00 |
| 2 | C1-C2-C4-C5 -177°; C7-C8-C9-O10 5°; C8-C9-O11-C12 -176°; C9-O11-C12-N13 81°; O11-C12-N13-O14 -4° | 0.17 |
| 3 | C1-C2-C4-C5 2°; C7-C8-C9-O10 2°; C8-C9-O11-C12 177°; C9-O11-C12-N13 -78°; O11-C12-N13-O14 1° | 0.41 |
| 4 | C1-C2-C4-C5 -3°; C7-C8-C9-O10 174°; C8-C9-O11-C12 174°; C9-O11-C12-N13 -80°; O11-C12-N13-O14 4° | 0.97 |